Isomers, calculated (isolated molecules, 298.15 K)

C12H16N4O (±3 kJ/mol):

isomer: relative enthalpy (kJ/mol)
OCN1C[C@@]2(C#Cc3cn[nH]n3)CCCC[C@@H]12: 334.8
C#Cc1cn(C(=O)NC2CCCCCC2)nn1: 215.5
CN(C)c1cccc2[nH]c(CN/C=N\O)cc12: 184.8
C=C[C@@H]1C[C@@H]2C[C@@H]2[C@H](N(C)c2ncncn2)O1: 172.8
O=C(c1cnncn1)[C@@H]1C[C@@H]2CCNC[C@H]2C1: 154.8
C[C@@H]1CCN(COc2ccc3n[nH]nc3c2)C1: 149.4
O=C(Nc1cccnn1)[C@@H]1C[C@@H]2NCCC[C@@H]21: 140.7
O=C(N[C@@]12CCCC[C@@H]1CC2)c1cncnn1: 128.9
C[C@@H](CNO)CNc1nccc2cccnc12: 127.1
O=C(Nc1ccnnc1)N[C@@H]1CCC[C@@H]2C[C@@H]21: 119.6
O=C(N[C@@H]1C[C@H]2CCC[C@H]2N1)c1ccnnc1: 82.2
CC(=O)Nc1cccc2c1nnn2C(C)(C)C: 0.0

C9H9ClFNO (±2 kJ/mol):

O=N[C@@H](CF)Cc1ccc(Cl)cc1: 207.8
O=N[C@@H](CCCl)c1ccc(F)cc1: 196.6
C=C[C@@H]1[C@@H](Cl)[C@@]2(C#N)C[C@@H](F)O[C@@H]12: 131.4
O/N=C(/CCl)Cc1ccc(F)cc1: 126.2
N=C(CCl)OCc1ccc(F)cc1: 32.8
N=C(Cc1ccc(Cl)cc1)OCF: 0.0

C2H7N3OS (±1.4 kJ/mol):

CONC(=S)NN: 197.6
NNC(=S)NCO: 10.7
CSNC(=O)NN: 0.0

C8H16N2O2S (±1 kJ/mol):

NS(=O)(=O)[C@@H]1CC[C@H]2CNCC[C@@H]21: 8.5
NS(=O)(=O)[C@@H]1CC[C@@H]2CNCC[C@@H]21: 5.6
NS(=O)(=O)[C@@H]1CC[C@@H]2CNCC[C@H]21: 0.5
NS(=O)(=O)[C@@H]1CC[C@H]2CNCC[C@H]21: 0.0